Computed isomers (gas phase, 298.15 K):

C14H11ClN2O (±0.3 kcal/mol):

| isomer | enthalpy above the lowest of these (kcal/mol) |
| --- | --- |
| CC(=O)/C(=C\c1ccccc1Cl)c1cnccn1 | 1.0 |
| CC(=O)/C(=C/c1ccccc1Cl)c1cnccn1 | 0.0 |

C16H28N4S2 (±0.3 kcal/mol):

| isomer | enthalpy above the lowest of these (kcal/mol) |
| --- | --- |
| c1snnc1N[C@H]1CCNCC[C@@H](CC2CCCCCC2)S1 | 0.0 |
| c1snnc1N[C@H]1CCNCC[C@H](CC2CCCCCC2)S1 | 2.4 |

C10H13N5O2 (±0.7 kcal/mol):

| isomer | enthalpy above the lowest of these (kcal/mol) |
| --- | --- |
| C[C@H]1Cc2ncnc(/C(N)=N/O)c2[C@@H]1C(N)=O | 8.0 |
| COc1ccc2nc(N(N)CCO)nnc2c1 | 59.3 |
| CN(C)[C@H](Oc1ccnnc1)c1c[nH]nc1O | 60.6 |
| CCOc1nc(NC(=O)Nc2cc[nH]c2)c[nH]1 | 0.0 |

C12H12ClNO (±0.2 kcal/mol):

| isomer | enthalpy above the lowest of these (kcal/mol) |
| --- | --- |
| C=C(C)[C@H]1C(=O)N[C@H]1c1ccc(Cl)cc1 | 0.1 |
| C=C(C)[C@H]1C(=O)N[C@@H]1c1ccc(Cl)cc1 | 0.0 |